Conformers of NC(=O)[C@@H](Nc1ccc2ccccc2c1)c1cnco1, calculated (gas phase, atoms numbered as in the SMILES, hydrogens last, machine-learned potential, ±0.004 eV)

conformer  shape                                                                                                                          ΔE (eV)
1          H21-N1-C2-O3 -3°; N1-C2-C4-N5 -170°; C2-C4-N5-C6 -150°; C4-N5-C6-C7 162°; C2-C4-C16-C17 -107°; hydrogen bond N5-H···O3 2.06 Å  0.000
2          H21-N1-C2-O3 -5°; N1-C2-C4-N5 -21°; C2-C4-N5-C6 -83°; C4-N5-C6-C7 -162°; C2-C4-C16-C17 11°                                     0.042
3          H21-N1-C2-O3 7°; N1-C2-C4-N5 30°; C2-C4-N5-C6 77°; C4-N5-C6-C7 160°; C2-C4-C16-C17 9°                                          0.076
4          H21-N1-C2-O3 -177°; N1-C2-C4-N5 -18°; C2-C4-N5-C6 -88°; C4-N5-C6-C7 28°; C2-C4-C16-C17 9°                                      0.098